Reaction enthalpies from bond strengths, computed (isolated molecules, 298.15 K, bond dissociation enthalpies in kJ/mol, machine-learned potential, ±2 kJ/mol):

OCNc1cnco1 + ClCl → OC(Cl)Nc1cnco1 + Cl; broken C-H in OCNc1cnco1 402.6, Cl-Cl in ClCl 242.0; formed C-Cl in OC(Cl)Nc1cnco1 345.1, H-Cl in Cl 431.1; ΔH 644.6 - 776.2 = -131.6 kJ/mol